Computed conformers (gas phase, atoms numbered as in the SMILES, hydrogens last, ±0.4 kJ/mol):

O=C(O)COC(=O)Cc1cccs1

conformer,shape,relative energy (kJ/mol)
1,O1-C2-O3-H14 0°; O1-C2-C4-O5 6°; C2-C4-O5-C6 75°; C4-O5-C6-O7 2°; O5-C6-C8-C9 -76°,0.00
2,O1-C2-O3-H14 1°; O1-C2-C4-O5 -4°; C2-C4-O5-C6 -73°; C4-O5-C6-O7 -7°; O5-C6-C8-C9 165°,0.59
3,O1-C2-O3-H14 1°; O1-C2-C4-O5 -2°; C2-C4-O5-C6 -73°; C4-O5-C6-O7 -7°; O5-C6-C8-C9 169°,0.61
4,O1-C2-O3-H14 0°; O1-C2-C4-O5 6°; C2-C4-O5-C6 72°; C4-O5-C6-O7 6°; O5-C6-C8-C9 77°,2.08
5,O1-C2-O3-H14 0°; O1-C2-C4-O5 3°; C2-C4-O5-C6 73°; C4-O5-C6-O7 5°; O5-C6-C8-C9 51°,2.26

C(=N/[C@@H]1CCc2[nH]cnc2C1)/Oc1ncon1

conformer,shape,relative energy (kJ/mol)
1,C1-N2-C3-C4 -152°; N2-C1-O12-C13 -175°; C1-O12-C13-N14 -177°,0.00
2,C1-N2-C3-C4 -93°; N2-C1-O12-C13 175°; C1-O12-C13-N14 171°,0.74
3,C1-N2-C3-C4 -149°; N2-C1-O12-C13 -180°; C1-O12-C13-N14 2°,1.41
4,C1-N2-C3-C4 -147°; N2-C1-O12-C13 -179°; C1-O12-C13-N14 14°,1.46
5,C1-N2-C3-C4 -156°; N2-C1-O12-C13 175°; C1-O12-C13-N14 171°,1.47

N#CCC(=O)CC(=O)O

conformer,shape,relative energy (kJ/mol)
1,C2-C3-C4-O5 150°; C3-C4-C6-C7 -57°; C4-C6-C7-O8 -2°; C6-C7-O9-H14 180°,0.00
2,C2-C3-C4-O5 3°; C3-C4-C6-C7 -68°; C4-C6-C7-O8 16°; C6-C7-O9-H14 -179°,8.20

CO/C(CF)=N\CCCO

conformer,shape,relative energy (kJ/mol)
1,C1-O2-C3-C4 -5°; O2-C3-C4-F5 59°; C3-N6-C7-C8 -173°; N6-C7-C8-C9 -57°; C7-C8-C9-O10 73°; hydrogen bond O10-H···N6 1.99 Å,0.00
2,C1-O2-C3-C4 8°; O2-C3-C4-F5 62°; C3-N6-C7-C8 99°; N6-C7-C8-C9 -64°; C7-C8-C9-O10 -60°,2.10
3,C1-O2-C3-C4 -7°; O2-C3-C4-F5 60°; C3-N6-C7-C8 100°; N6-C7-C8-C9 62°; C7-C8-C9-O10 -68°; hydrogen bond O10-H···N6 2.01 Å,2.64
4,C1-O2-C3-C4 -1°; O2-C3-C4-F5 60°; C3-N6-C7-C8 177°; N6-C7-C8-C9 64°; C7-C8-C9-O10 66°,9.17

C[C@@H](CF)c1ccc(CCO)c2c1CCC2

conformer,shape,relative energy (kJ/mol)
1,C1-C2-C3-F4 -59°; C1-C2-C5-C6 -44°; C7-C8-C9-C10 80°; C8-C9-C10-O11 59°; C9-C10-O11-H29 -61°,0.00
2,C1-C2-C3-F4 -57°; C1-C2-C5-C6 127°; C7-C8-C9-C10 92°; C8-C9-C10-O11 -62°; C9-C10-O11-H29 56°,3.40
3,C1-C2-C3-F4 -60°; C1-C2-C5-C6 -34°; C7-C8-C9-C10 -96°; C8-C9-C10-O11 -179°; C9-C10-O11-H29 -178°,4.12
4,C1-C2-C3-F4 -173°; C1-C2-C5-C6 -38°; C7-C8-C9-C10 -98°; C8-C9-C10-O11 -179°; C9-C10-O11-H29 180°,6.13
5,C1-C2-C3-F4 -174°; C1-C2-C5-C6 -44°; C7-C8-C9-C10 94°; C8-C9-C10-O11 -179°; C9-C10-O11-H29 -64°,6.48

Nc1cccc(/C=C\S)c1

conformer,shape,relative energy (kJ/mol)
1,H11-N1-C2-C3 -155°; C5-C6-C7-C8 150°; C7-C8-S9-H18 -168°,0.00
2,H11-N1-C2-C3 28°; C5-C6-C7-C8 25°; C7-C8-S9-H18 171°,1.23
3,H11-N1-C2-C3 -158°; C5-C6-C7-C8 134°; C7-C8-S9-H18 -8°,1.27